Dissociation curves (computed, isolated molecules, molecules kept rigid in the shapes that they have in contact, zero with the same shapes far apart, ±0.4 kJ/mol):

**NCC[SiH2]N and c1ccoc1, Si···C**

distance (Å): energy (kJ/mol)
3.23: -10
3.43: -20
3.63: -22
3.83: -21
4.03: -18
4.33: -14
4.63: -10
5.13: -6
5.63: -4
6.63: -2
7.63: -1
9.63: 0

**S/C=C/CCl and C#C, Cl···C**

3.25: -9
3.45: -13
3.65: -14
3.85: -14
4.05: -12
4.35: -10
4.65: -8
5.15: -5
5.65: -3
6.65: -1
7.65: -1
9.65: 0

**C[N+](C)(C)C and N#Cc1ccccc1, C···N**

2.99: -57
3.19: -66
3.39: -68
3.59: -66
3.79: -63
4.09: -56
4.39: -50
4.89: -40
5.39: -33
6.39: -23
7.39: -17
9.39: -11

**F[C@@H](S)CBr and NC=O, S···O**

3.01: -25
3.21: -39
3.41: -43
3.61: -41
3.81: -36
4.11: -29
4.41: -23
4.91: -15
5.41: -10
6.41: -5
7.41: -3
9.41: -1

**C#N and CCCC, C···C**

3.20: -2
3.40: -5
3.60: -6
3.80: -6
4.00: -5
4.30: -4
4.60: -3
5.10: -2
5.60: -1
6.60: 0
7.60: 0
9.60: 0

**[Cl-] and CS(C)=O, Cl···H**

2.06: -68
2.26: -79
2.46: -82
2.66: -80
2.86: -76
3.16: -68
3.46: -60
3.96: -47
4.46: -38
5.46: -26
6.46: -18
8.46: -11